## Bond strengths, computed (gas phase, 298.15 K, ±0.5 kcal/mol)

### O=S(=O)(CF)NCCO

| bond | radicals formed | bond dissociation enthalpy (kcal/mol) |
| --- | --- | --- |
| C-F | [CH2]S(=O)(=O)NCCO + [F] | 109.2 |
| O-H | [O]CCNS(=O)(=O)CF + [H] | 106.0 |
| N-H | O=S(=O)(CF)[N]CCO + [H] | 102.2 |
| C-H | O=S(=O)([CH]F)NCCO + [H] | 100.9 |
| C-O | [CH2]CNS(=O)(=O)CF + [OH] | 96.3 |
| C-H | O=S(=O)(CF)NC[CH]O + [H] | 95.6 |
| C-H | O=S(=O)(CF)N[CH]CO + [H] | 95.0 |
| C-N | [NH]S(=O)(=O)CF + [CH2]CO | 93.8 |
| C-C | [CH2]NS(=O)(=O)CF + [CH2]O | 83.8 |
| N-S | O=[S](=O)CF + [NH]CCO | 76.1 |
| C-S | O=[S](=O)NCCO + [CH2]F | 70.4 |

### C#CCNC(=O)c1cccc(F)c1

| bond | radicals formed | bond dissociation enthalpy (kcal/mol) |
| --- | --- | --- |
| C-H | [C]#CCNC(=O)c1cccc(F)c1 + [H] | 133.8 |
| C-F | C#CCNC(=O)c1c[c]ccc1 + [F] | 126.3 |
| C-C | [C]#C + [CH2]NC(=O)c1cccc(F)c1 | 116.0 |
| C-H | C#CCNC(=O)c1cc[c]c(F)c1 + [H] | 115.5 |
| C-H | C#CCNC(=O)c1[c]c(F)ccc1 + [H] | 113.8 |
| C-H | C#CCNC(=O)c1c[c]cc(F)c1 + [H] | 113.2 |
| C-H | C#CCNC(=O)c1[c]ccc(F)c1 + [H] | 112.0 |
| N-H | C#CC[N]C(=O)c1cccc(F)c1 + [H] | 107.2 |
| C-C | C#CCN[C]=O + Fc1c[c]ccc1 | 101.4 |
| C-N | C#CC[NH] + O=[C]c1cccc(F)c1 | 96.7 |
| C-H | C#C[CH]NC(=O)c1cccc(F)c1 + [H] | 82.1 |
| C-N | C#C[CH2] + [NH]C(=O)c1cccc(F)c1 | 81.3 |

### COC(=O)c1cc(S)cc(CN)c1

| bond | radicals formed | bond dissociation enthalpy (kcal/mol) |
| --- | --- | --- |
| C-H | COC(=O)c1[c]c(CN)cc(S)c1 + [H] | 114.4 |
| C-H | COC(=O)c1[c]c(S)cc(CN)c1 + [H] | 114.0 |
| C-H | COC(=O)c1cc(S)[c]c(CN)c1 + [H] | 113.2 |
| C-C | CO[C]=O + NCc1c[c]cc(S)c1 | 107.6 |
| N-H | COC(=O)c1cc(S)cc(C[NH])c1 + [H] | 101.2 |
| C-O | C[O] + NCc1cc(S)cc([C]=O)c1 | 100.6 |
| C-H | [CH2]OC(=O)c1cc(S)cc(CN)c1 + [H] | 99.1 |
| C-C | COC(=O)c1c[c]cc(S)c1 + [CH2]N | 95.9 |
| C-S | COC(=O)c1c[c]cc(CN)c1 + [SH] | 87.7 |
| C-O | [CH3] + NCc1cc(S)cc(C([O])=O)c1 | 87.6 |
| S-H | COC(=O)c1cc([S])cc(CN)c1 + [H] | 81.1 |
| C-H | COC(=O)c1cc(S)cc([CH]N)c1 + [H] | 80.0 |
| C-N | [CH2]c1cc(S)cc(C(=O)OC)c1 + [NH2] | 73.8 |

### CCC(=N)Cc1ccco1

| bond | radicals formed | bond dissociation enthalpy (kcal/mol) |
| --- | --- | --- |
| C-H | CCC(=N)Cc1cc[c]o1 + [H] | 119.9 |
| C-H | CCC(=N)Cc1[c]cco1 + [H] | 119.9 |
| C-H | CCC(=N)Cc1c[c]co1 + [H] | 119.8 |
| C-C | [CH2]C(=N)CC + [c]1ccco1 | 102.8 |
| C-H | [CH2]CC(=N)Cc1ccco1 + [H] | 101.4 |
| N-H | CCC(=[N])Cc1ccco1 + [H] | 90.2 |
| C-H | C[CH]C(=N)Cc1ccco1 + [H] | 89.6 |
| C-C | [CH2]C + N=[C]Cc1ccco1 | 88.9 |
| C-C | [CH3] + [CH2]C(=N)Cc1ccco1 | 80.5 |
| C-H | CCC(=N)[CH]c1ccco1 + [H] | 79.1 |
| C-C | CC[C]=N + [CH2]c1ccco1 | 72.1 |

### COC(=O)CNC(=O)OCC(=O)O

| bond | radicals formed | bond dissociation enthalpy (kcal/mol) |
| --- | --- | --- |
| N-H | COC(=O)C[N]C(=O)OCC(=O)O + [H] | 111.3 |
| O-H | COC(=O)CNC(=O)OCC([O])=O + [H] | 111.1 |
| C-O | COC(=O)CNC(=O)OC[C]=O + [OH] | 109.1 |
| C-N | COC(=O)C[NH] + O=[C]OCC(=O)O | 103.7 |
| C-O | C[O] + O=[C]CNC(=O)OCC(=O)O | 101.6 |
| C-O | COC(=O)CN[C]=O + [O]CC(=O)O | 100.8 |
| C-H | [CH2]OC(=O)CNC(=O)OCC(=O)O + [H] | 100.0 |
| C-H | COC(=O)CNC(=O)O[CH]C(=O)O + [H] | 94.0 |
| C-N | [CH2]C(=O)OC + [NH]C(=O)OCC(=O)O | 92.8 |
| C-C | [CH2]OC(=O)NCC(=O)OC + O=[C]O | 89.8 |
| C-O | [CH3] + [O]C(=O)CNC(=O)OCC(=O)O | 89.8 |
| C-C | CO[C]=O + [CH2]NC(=O)OCC(=O)O | 87.6 |
| C-H | COC(=O)[CH]NC(=O)OCC(=O)O + [H] | 84.6 |
| C-O | COC(=O)CNC([O])=O + [CH2]C(=O)O | 83.5 |

### C#CCOC=CCF

| bond | radicals formed | bond dissociation enthalpy (kcal/mol) |
| --- | --- | --- |
| C-H | [C]#CCOC=CCF + [H] | 133.5 |
| C-C | [C]#C + [CH2]OC=CCF | 120.6 |
| C-H | C#CCOC=[C]CF + [H] | 111.4 |
| C-H | C#CCO[C]=CCF + [H] | 110.6 |
| C-C | [CH]=COCC#C + [CH2]F | 103.8 |
| C-O | C#CC[O] + [CH]=CCF | 102.0 |
| C-F | C#CCOC=C[CH2] + [F] | 97.4 |
| C-H | C#C[CH]OC=CCF + [H] | 87.5 |
| C-H | C#CCOC=C[CH]F + [H] | 85.8 |
| C-O | C#C[CH2] + [O]C=CCF | 50.2 |

### C=CC=C(C=C)C=O

| bond | radicals formed | bond dissociation enthalpy (kcal/mol) |
| --- | --- | --- |
| C-C | [CH]=C + [CH]=C(C=C)C=O | 118.1 |
| C-C | C=CC=[C]C=O + [CH]=C | 116.0 |
| C-H | [CH]=CC=C(C=C)C=O + [H] | 112.1 |
| C-H | [CH]=CC(C=O)=CC=C + [H] | 110.5 |
| C-H | C=C[C]=C(C=C)C=O + [H] | 102.7 |
| C-H | C=[C]C(C=O)=CC=C + [H] | 94.7 |
| C-H | C=[C]C=C(C=C)C=O + [H] | 93.3 |
| C-H | C=CC=C([C]=O)C=C + [H] | 89.8 |
| C-C | C=C[C]=CC=C + [CH]=O | 87.5 |

### C=CC1CC(=O)N(NC(C)=O)C1

| bond | radicals formed | bond dissociation enthalpy (kcal/mol) |
| --- | --- | --- |
| C-H | [CH]=CC1CC(=O)N(NC(C)=O)C1 + [H] | 111.4 |
| C-H | C=[C]C1CC(=O)N(NC(C)=O)C1 + [H] | 108.9 |
| C-C | [CH]=C + CC(=O)NN1C[CH]CC1=O | 99.5 |
| C-H | [CH2]C(=O)NN1CC(C=C)CC1=O + [H] | 98.7 |
| C-H | C=CC1[CH]N(NC(C)=O)C(=O)C1 + [H] | 95.9 |
| C-H | C=CC1[CH]C(=O)N(NC(C)=O)C1 + [H] | 95.8 |
| N-H | C=CC1CC(=O)N([N]C(C)=O)C1 + [H] | 91.3 |
| C-C | C=CC1CC(=O)N(N[C]=O)C1 + [CH3] | 90.2 |
| C-H | C=C[C]1CC(=O)N(NC(C)=O)C1 + [H] | 83.6 |
| N-N | C=CC1C[N]C(=O)C1 + CC([NH])=O | 82.3 |
| C-N | C=CC1CC(=O)N([NH])C1 + C[C]=O | 75.2 |